# Conformers (calculated, isolated molecules, atoms numbered as in the SMILES, hydrogens last, machine-learned potential, ±0.1 kcal/mol)

## COC[C@@H]1CC[C@H](c2ccccc2)C1=O

conformer: shape | relative energy (kcal/mol)
1: C1-O2-C3-C4 176°; O2-C3-C4-C5 55°; C6-C7-C8-C9 112° | 0.00
2: C1-O2-C3-C4 174°; O2-C3-C4-C5 54°; C6-C7-C8-C9 87° | 0.91
3: C1-O2-C3-C4 174°; O2-C3-C4-C5 53°; C6-C7-C8-C9 -7° | 0.96
4: C1-O2-C3-C4 173°; O2-C3-C4-C5 55°; C6-C7-C8-C9 -6° | 1.12
5: C1-O2-C3-C4 180°; O2-C3-C4-C5 -67°; C6-C7-C8-C9 178° | 1.73

## COC[C@@H]1CC[C@H](c2ccco2)C1=O

1: C1-O2-C3-C4 175°; O2-C3-C4-C5 55°; C6-C7-C8-C9 -104° | 0.00
2: C1-O2-C3-C4 177°; O2-C3-C4-C5 56°; C6-C7-C8-C9 -113° | 0.01
3: C1-O2-C3-C4 177°; O2-C3-C4-C5 52°; C6-C7-C8-C9 -120° | 0.13
4: C1-O2-C3-C4 179°; O2-C3-C4-C5 -65°; C6-C7-C8-C9 125° | 0.62
5: C1-O2-C3-C4 178°; O2-C3-C4-C5 -66°; C6-C7-C8-C9 -126° | 0.84